A distorted molecule: calculated positions (bohr) and forces (hartree/bohr, ±0.00018); atoms in the order of the SMILES, hydrogens last

**CC#C[C@H](CO)C[Si](C)(C)C**

Energy above the relaxed shape: 0.3438 hartree

atom x y z Fx Fy Fz
C1 6.091 -3.389 2.176 -0.2453 -0.2090 0.0363
C2 3.412 -2.268 2.177 -0.0688 0.0097 -0.0114
C3 1.076 -1.684 1.979 0.0604 -0.0292 0.0247
C4 -1.885 -1.091 2.240 0.1476 0.1269 -0.0524
C5 -3.160 -2.863 3.638 -0.0427 -0.0795 -0.2000
O6 -2.173 -3.492 5.613 -0.1280 0.0203 0.1726
C7 -2.481 -0.495 -0.599 -0.0717 0.0520 0.0142
Si8 -0.658 2.082 -2.601 -0.0803 -0.0063 0.0958
C9 -2.921 3.244 -4.778 -0.0185 0.1200 0.0496
C10 2.188 1.144 -3.665 -0.0357 -0.0931 -0.1143
C11 -0.071 4.334 -0.098 0.0606 0.0788 -0.0402
H12 7.251 -2.224 2.127 0.1980 0.1876 0.0044
H13 6.206 -4.674 0.638 0.0030 -0.0035 -0.0233
H14 6.018 -4.896 3.777 0.0144 0.0379 -0.0161
H15 -1.676 0.638 3.677 -0.0102 -0.0188 -0.0393
H16 -3.494 -4.437 2.044 0.0169 -0.0019 0.0268
H17 -4.932 -2.299 3.204 -0.0823 0.0247 0.0419
H18 -0.731 -4.100 5.905 0.1583 -0.0619 0.0047
H19 -4.791 0.463 -0.725 0.0626 -0.0297 0.0043
H20 -2.607 -2.245 -1.568 -0.0032 -0.0211 -0.0100
H21 -1.937 4.707 -5.853 -0.0024 -0.0053 -0.0120
H22 -3.577 1.831 -5.775 -0.0388 -0.0667 -0.0626
H23 -4.642 4.464 -3.874 0.0414 -0.0369 -0.0160
H24 1.614 -0.967 -5.069 0.0111 0.0599 0.0348
H25 3.070 0.175 -2.370 0.0655 -0.0382 0.0723
H26 3.055 2.177 -5.010 0.0410 0.0366 -0.0345
H27 -1.438 5.295 0.937 -0.0359 0.0164 0.0085
H28 1.244 3.918 1.289 0.0272 -0.0310 0.0292
H29 1.357 6.092 -0.944 -0.0442 -0.0388 0.0120